Bonds broken and formed (calculated, gas phase, 298.15 K, bond dissociation enthalpies in kJ/mol, ±2 kJ/mol)

O=Cc1cc([N+](=O)[O-])no1 + CCl (chloromethane) -> C[N+](=O)[O-] (nitromethane) + O=Cc1cc(Cl)no1
Broken: N-C in O=Cc1cc([N+](=O)[O-])no1 284, C-Cl in CCl (chloromethane) 350
Formed: N-C in C[N+](=O)[O-] (nitromethane) 253, C-Cl in O=Cc1cc(Cl)no1 410
ΔH = 634 - 663 = -29 kJ/mol